Reaction enthalpies from bond strengths (computed, isolated molecules, 298.15 K, bond dissociation enthalpies in kJ/mol, ±2 kJ/mol)

CSCC(C)C#N + OO -> CSCC(C)(O)C#N + O: ΔH -276 kJ/mol
  broken: C-H in CSCC(C)C#N 369, O-O in OO 210
  formed: C-O in CSCC(C)(O)C#N 359, H-O in O 496